# Reaction enthalpies from bond strengths, calculated (isolated molecules, 298.15 K, bond dissociation enthalpies in kcal/mol, ±0.6 kcal/mol)

CC(=O)CC(=O)CNC(C)=O + ClCl → Cl + CC(=O)CC(=O)C(Cl)NC(C)=O: ΔH -28.9 kcal/mol
  broken: H-C in CC(=O)CC(=O)CNC(C)=O 80.6, Cl-Cl in ClCl 57.8
  formed: H-Cl in Cl 103.0, C-Cl in CC(=O)CC(=O)C(Cl)NC(C)=O 64.3

CC(=O)CC(=O)COC(C)=O + CCl → CCC(C)=O + CC(=O)OCC(=O)Cl: ΔH -6.0 kcal/mol
  broken: C-C in CC(=O)CC(=O)COC(C)=O 79.2, C-Cl in CCl 83.6
  formed: C-C in CCC(C)=O 84.6, C-Cl in CC(=O)OCC(=O)Cl 84.2